Electron affinities of radicals (computed, isolated molecules, 298.15 K, machine-learned potential, ±0.4 kcal/mol)

{"radical": "[NH]C(=N)CC(N)=O", "anion": "N=C([NH-])CC(N)=O", "electron_affinity_kcal_per_mol": 63.0}
{"radical": "N=C(N)[CH]C(N)=O", "anion": "N=C(N)[CH-]C(N)=O", "electron_affinity_kcal_per_mol": 48.9}
{"radical": "[NH]C(=O)CC(=N)N", "anion": "N=C(N)CC([NH-])=O", "electron_affinity_kcal_per_mol": 79.1}